# Calculated reaction thermochemistry (gas phase, 298.15 K, ±0.7 kcal/mol)

reaction: type; ΔH (kcal/mol); Gibbs energy of reaction (kcal/mol); log10 K
CCN=CCC(N)=O + methane (C) = CCC=NCC + formamide (NC=O): exchange of groups with methane; 9.6; 7.0; -5.1
CCN=CCC(N)=O + methane (C) = ethane (CC) + CN=CCC(N)=O: exchange of groups with methane; 4.4; 3.6; -2.6
CCN=CCC(N)=O + water (O) = CCN=CCC(=O)O + ammonia (N): hydrolysis of the C(=O)-N bond; 1.6; 1.9; -1.4
CCN=CCC(N)=O + hydrogen ([H][H]) = CCNCCC(N)=O: hydrogenation of the C=N bond; -20.9; -11.9; 8.8
CCN=CCC(N)=O + chlorine (ClCl) = CC(Cl)N=CCC(N)=O + hydrogen chloride (Cl): chlorination of a saturated carbon; -30.5; -29.7; 21.8
CCN=CCC(N)=O + chlorine (ClCl) = CCN=CC(Cl)C(N)=O + hydrogen chloride (Cl): chlorination of a saturated carbon; -25.1; -24.7; 18.1
OCCC1CCC(C(F)F)CC1 + chlorine (ClCl) = OCC(Cl)C1CCC(C(F)F)CC1 + hydrogen chloride (Cl): chlorination of a saturated carbon; -30.3; -29.2; 21.4
OCCC1CCC(C(F)F)CC1 = O=CCC1CCC(C(F)F)CC1 + hydrogen ([H][H]): loss of hydrogen from the alcohol; 17.5; 8.9; -6.5
OCCC1CCC(C(F)F)CC1 + methane (C) = CC1CCC(CCO)CC1 + FCF: exchange of groups with methane; 9.1; 7.2; -5.3
OCCC1CCC(C(F)F)CC1 + methane (C) = CCC1CCC(C(F)F)CC1 + methanol (CO): exchange of groups with methane; 5.7; 3.6; -2.6
OCCC1CCC(C(F)F)CC1 + chlorine (ClCl) = OCCC1CCC(C(F)F)CC1Cl + hydrogen chloride (Cl): chlorination of a saturated carbon; -32.4; -31.4; 23.0
OCCC1CCC(C(F)F)CC1 = C=CC1CCC(C(F)F)CC1 + water (O): loss of water; 8.1; -3.2; 2.4
CSc1ccc2c(C(C)(C)C)c[nH]c2c1 + hydrogen peroxide (OO) = CS(=O)c1ccc2c(C(C)(C)C)c[nH]c2c1 + water (O): oxidation of the sulfur atom with hydrogen peroxide; -52.7; -50.9; 37.3
CSc1ccc2c(C(C)(C)C)c[nH]c2c1 + chlorine (ClCl) = CC(C)(C)c1c[nH]c2cc(SCCl)ccc12 + hydrogen chloride (Cl): chlorination of a saturated carbon; -28.0; -26.9; 19.7
CSc1ccc2c(C(C)(C)C)c[nH]c2c1 + nitric acid (O[N+](=O)[O-]) = CSc1ccc2c(C(C)(C)C)c([N+](=O)[O-])[nH]c2c1 + water (O): nitration of the aromatic ring with nitric acid; -24.7; -22.2; 16.3
CSc1ccc2c(C(C)(C)C)c[nH]c2c1 + methane (C) = isobutane (CC(C)C) + CSc1ccc2c(C)c[nH]c2c1: exchange of groups with methane; 4.0; 1.3; -1.0
CSc1ccc2c(C(C)(C)C)c[nH]c2c1 + chlorine (ClCl) = CSc1ccc2c(C(C)(C)CCl)c[nH]c2c1 + hydrogen chloride (Cl): chlorination of a saturated carbon; -28.9; -28.3; 20.7
CSc1ccc2c(C(C)(C)C)c[nH]c2c1 + chlorine (ClCl) = CSc1ccc2c(C(C)(C)C)c[nH]c2c1Cl + hydrogen chloride (Cl): chlorination of the aromatic ring; -29.9; -29.2; 21.4
CSc1ccc2c(C(C)(C)C)c[nH]c2c1 + chlorine (ClCl) = CSc1ccc2c(C(C)(C)C)c(Cl)[nH]c2c1 + hydrogen chloride (Cl): chlorination of the aromatic ring; -25.5; -24.6; 18.0
CSc1ccc2c(C(C)(C)C)c[nH]c2c1 + nitric acid (O[N+](=O)[O-]) = CSc1cc2[nH]cc(C(C)(C)C)c2cc1[N+](=O)[O-] + water (O): nitration of the aromatic ring with nitric acid; -27.6; -25.8; 18.9
CC(Cl)O[N+](=O)[O-] = C=CO[N+](=O)[O-] + hydrogen chloride (Cl): loss of hydrogen chloride; 18.2; 7.1; -5.2
CC(Cl)O[N+](=O)[O-] + water (O) = CC(O)O[N+](=O)[O-] + hydrogen chloride (Cl): exchange of chlorine for hydroxyl; -3.5; -2.5; 1.8
CC(Cl)O[N+](=O)[O-] + water (O) = CC(O)Cl + nitric acid (O[N+](=O)[O-]): hydrolysis of the nitrate; 1.3; 0.0; 0.0
CC(Cl)O[N+](=O)[O-] + chlorine (ClCl) = O=[N+]([O-])OC(Cl)CCl + hydrogen chloride (Cl): chlorination of a saturated carbon; -24.7; -24.4; 17.9
CC(Cl)O[N+](=O)[O-] + chlorine (ClCl) = CC(Cl)(Cl)O[N+](=O)[O-] + hydrogen chloride (Cl): chlorination of a saturated carbon; -22.4; -21.4; 15.7
CC(Cl)O[N+](=O)[O-] + methane (C) = ethane (CC) + O=[N+]([O-])OCCl: exchange of groups with methane; 8.1; 7.1; -5.2